# Conformers of CCO[C@H]1C[C@H](C)C[C@@H](COc2ccncc2)[C@@H]2CCCC[C@@H]2C1 (computed, isolated molecules, atoms numbered as in the SMILES, hydrogens last, ±0.1 kcal/mol)

conformer: shape, relative energy (kcal/mol)
1: C1-C2-O3-C4 -177°; C2-O3-C4-C5 158°; C8-C9-C10-O11 -69°; C9-C10-O11-C12 179°; C10-O11-C12-C13 -1°; C9 on C18 equatorial; C24 on C23 axial, 0.00
2: C1-C2-O3-C4 169°; C2-O3-C4-C5 67°; C8-C9-C10-O11 -64°; C9-C10-O11-C12 -76°; C10-O11-C12-C13 -7°; C9 on C18 equatorial; C24 on C23 axial, 0.25
3: C1-C2-O3-C4 170°; C2-O3-C4-C5 67°; C8-C9-C10-O11 -69°; C9-C10-O11-C12 177°; C10-O11-C12-C13 0°; C9 on C18 equatorial; C24 on C23 axial, 0.48
4: C1-C2-O3-C4 -83°; C2-O3-C4-C5 151°; C8-C9-C10-O11 -68°; C9-C10-O11-C12 176°; C10-O11-C12-C13 2°; C9 on C18 equatorial; C24 on C23 axial, 1.15